Geometry (calculated, gas phase, Å, at the energy minimum)

24
C9H14O
O -1.616 3.323 0.975
H 0.927 -0.598 -2.020
C 0.917 1.009 0.299
H 0.215 1.312 2.311
C 0.243 1.871 1.371
H -1.890 -0.743 -0.684
H -2.992 1.349 0.253
H 2.706 -2.189 -1.299
C -1.183 2.191 0.987
H 0.775 2.804 1.543
H 1.919 0.727 0.623
H 0.019 -0.841 0.894
H -2.173 0.389 1.492
H -1.236 0.722 -1.394
C -2.021 0.996 0.595
H 2.079 -2.116 0.408
C 0.101 -0.241 -0.022
C 1.858 -2.050 -0.648
H 1.033 1.597 -0.617
H 0.466 -3.048 -2.071
H -0.144 -2.968 -0.358
C -1.307 0.151 -0.463
C 0.519 -2.562 -1.109
C 0.785 -1.086 -1.064

Structure: O=C1CCC(C2CC2)CC1

17
C4H8ClFN2O
H -1.248 -0.791 0.395
C 0.189 0.593 0.770
N -0.847 0.073 0.081
C -1.286 0.685 -1.151
O 0.757 1.626 0.467
H 2.203 -1.434 2.437
F -0.411 -1.088 2.354
H -1.298 1.766 -1.012
H 1.698 -1.565 0.864
C -0.365 0.374 -2.313
H 0.824 0.430 2.811
C 0.651 -0.232 1.968
N 1.820 -0.939 1.647
Cl -0.338 -1.382 -2.646
H 0.653 0.675 -2.087
H -0.706 0.865 -3.219
H -2.296 0.344 -1.367

Structure: N[C@H](F)C(=O)NCCCl

23
C8H8ClN3O3
H -0.725 -0.994 -0.039
H 2.251 -0.987 5.022
O -0.010 -1.808 2.241
H -2.564 -0.899 -4.395
C 1.534 -1.397 4.321
H -1.704 0.648 -4.585
N 0.793 1.862 -0.991
C -1.655 -0.236 -2.600
C -0.083 -0.132 -0.005
H 0.542 -1.446 4.763
O 1.535 -0.495 3.207
C 1.520 1.982 0.108
O -1.911 -1.207 -1.926
N 1.551 1.188 1.160
N -0.746 0.733 -2.215
C 0.703 -0.836 2.232
H -0.569 1.503 -2.838
C -2.322 0.047 -3.921
Cl 2.560 3.356 0.161
H 1.831 -2.391 3.998
C 0.735 0.130 1.078
H -3.251 0.582 -3.731
C -0.013 0.798 -1.045

Structure: COC(=O)c1cc(NC(C)=O)nc(Cl)n1